Vibrations (calculated, gas phase, harmonic):

**N#Cc1nc([N+](=O)[O-])n(/C(=N/OC=O)[N+](=O)[O-])n1, C5HN7O6**

Harmonic vibrations (cm^-1): 23, 43, 49, 63, 95, 118, 127, 131, 146, 150, 211, 248, 287, 323, 361, 370, 386, 412, 478, 489, 527, 600, 630, 635, 681, 716, 741, 771, 778, 834, 861, 996, 1020, 1031, 1048, 1115, 1177, 1319, 1343, 1346, 1367, 1376, 1458, 1500, 1561, 1628, 1635, 1690, 1875, 2312, 3087
Zero-point energy: 252.2 kJ/mol
Entropy at 298.15 K (vibrations below 60 cm^-1 counted as 60): 534.9 J/(mol K)
Rotational constants (GHz): 0.603, 0.293, 0.233

**N#Cc1nc2c(C(F)F)nc(C(=O)O)nc2o1, C8H2F2N4O3**

Harmonic vibrations (cm^-1): 25, 59, 69, 98, 106, 131, 137, 193, 261, 290, 312, 330, 355, 397, 473, 510, 537, 581, 604, 620, 659, 679, 696, 705, 724, 770, 806, 844, 848, 937, 962, 1088, 1126, 1155, 1193, 1243, 1261, 1295, 1332, 1370, 1386, 1404, 1446, 1489, 1569, 1645, 1657, 1861, 2306, 3127, 3691
Zero-point energy: 283.3 kJ/mol
Entropy at 298.15 K (vibrations below 60 cm^-1 counted as 60): 491.7 J/(mol K)
Rotational constants (GHz): 0.641, 0.350, 0.236

**N#Cc1nc[nH]c1C(N)=O, C5H4N4O**

Harmonic vibrations (cm^-1): 78, 124, 165, 191, 230, 315, 398, 446, 480, 563, 568, 628, 633, 685, 697, 719, 789, 865, 963, 1071, 1109, 1137, 1234, 1314, 1342, 1436, 1460, 1523, 1593, 1646, 1748, 2284, 3274, 3586, 3629, 3725
Zero-point energy: 255.1 kJ/mol
Entropy at 298.15 K (vibrations below 60 cm^-1 counted as 60): 380.7 J/(mol K)
Rotational constants (GHz): 1.759, 1.509, 0.812

**N#Cc1ncc(B(O)O)nc1F, C5H3BFN3O2**

Harmonic vibrations (cm^-1): 60, 72, 109, 154, 177, 239, 289, 354, 414, 427, 485, 513, 542, 561, 611, 624, 657, 658, 722, 742, 805, 960, 968, 1027, 1051, 1151, 1194, 1222, 1283, 1392, 1417, 1480, 1502, 1570, 1619, 2291, 3212, 3811, 3858
Zero-point energy: 240.6 kJ/mol
Entropy at 298.15 K (vibrations below 60 cm^-1 counted as 60): 419.8 J/(mol K)
Rotational constants (GHz): 2.374, 0.543, 0.442